## Bond dissociation enthalpies of Sn1cccc1 (computed, isolated molecules, 298.15 K, from a machine-learned potential, ±1.8 kJ/mol)

| bond | radicals formed | bond dissociation enthalpy (kJ/mol) |
| --- | --- | --- |
| N-S | [SH] + C1=C[N]C=C1 | 238 |
| S-H | [S]n1cccc1 + [H] | 312 |
| C-H | Sn1c[c]cc1 + [H] | 498 |
| C-H | Sn1[c]ccc1 + [H] | 505 |